Calculated conformers (isolated molecules, atoms numbered as in the SMILES, hydrogens last, machine-learned potential, ±0.4 kJ/mol):

C=C/C=C\NC(C=C)C=C:

| conformer | shape | energy above the lowest (kJ/mol) |
| --- | --- | --- |
| 1 | C1-C2-C3-C4 -180°; C3-C4-N5-C6 -152°; C4-N5-C6-C7 177°; N5-C6-C7-C8 -118°; N5-C6-C9-C10 124° | 0.0 |
| 2 | C1-C2-C3-C4 -179°; C3-C4-N5-C6 -151°; C4-N5-C6-C7 178°; N5-C6-C7-C8 15°; N5-C6-C9-C10 126° | 0.4 |
| 3 | C1-C2-C3-C4 179°; C3-C4-N5-C6 -158°; C4-N5-C6-C7 167°; N5-C6-C7-C8 -123°; N5-C6-C9-C10 -14° | 1.5 |
| 4 | C1-C2-C3-C4 179°; C3-C4-N5-C6 154°; C4-N5-C6-C7 -72°; N5-C6-C7-C8 -3°; N5-C6-C9-C10 -124° | 2.9 |
| 5 | C1-C2-C3-C4 28°; C3-C4-N5-C6 153°; C4-N5-C6-C7 -68°; N5-C6-C7-C8 118°; N5-C6-C9-C10 -7° | 4.7 |

C=C/C=C/N[C@H](C=C)CC:

| conformer | shape | energy above the lowest (kJ/mol) |
| --- | --- | --- |
| 1 | C1-C2-C3-C4 -180°; C3-C4-N5-C6 -7°; C4-N5-C6-C7 -73°; N5-C6-C7-C8 -4°; N5-C6-C9-C10 -65° | 0.0 |
| 2 | C1-C2-C3-C4 180°; C3-C4-N5-C6 -11°; C4-N5-C6-C7 -156°; N5-C6-C7-C8 121°; N5-C6-C9-C10 -166° | 0.8 |
| 3 | C1-C2-C3-C4 180°; C3-C4-N5-C6 -13°; C4-N5-C6-C7 -67°; N5-C6-C7-C8 122°; N5-C6-C9-C10 -174° | 0.9 |
| 4 | C1-C2-C3-C4 180°; C3-C4-N5-C6 154°; C4-N5-C6-C7 -75°; N5-C6-C7-C8 0°; N5-C6-C9-C10 -63° | 1.2 |
| 5 | C1-C2-C3-C4 180°; C3-C4-N5-C6 13°; C4-N5-C6-C7 -164°; N5-C6-C7-C8 -116°; N5-C6-C9-C10 -163° | 3.2 |